# Geometry (calculated, gas phase, Å, at the energy minimum)

41
C15H20FN3O2
O -1.415 1.070 -0.610
H -5.501 0.055 -0.258
H 4.230 2.407 1.161
H 3.234 2.225 -1.201
H 4.697 -1.153 -2.342
C 2.976 -0.594 -1.220
C -1.709 0.047 -0.050
C 0.384 -0.865 -0.478
H 0.034 -1.923 -2.308
N 3.246 0.619 0.885
C -3.815 0.948 0.715
C -4.503 -1.739 1.578
H 4.500 1.185 -2.926
C 2.091 -1.264 -2.045
H 5.008 -0.781 -0.660
N 1.180 -0.208 0.339
C -5.469 -0.582 1.798
C 0.752 -1.410 -1.689
H 4.829 2.930 -1.043
N -2.906 -0.192 0.577
H 5.931 1.025 -1.923
H -3.615 1.619 -0.113
C 4.323 1.542 0.507
H 5.296 1.091 0.717
C -5.257 0.473 0.721
H -5.291 -0.143 2.781
H -3.590 1.479 1.644
C 2.457 -0.054 -0.026
H 2.454 -1.692 -2.971
C 4.437 -0.466 -1.537
C -3.067 -1.266 1.503
H -6.495 -0.948 1.787
F -2.695 -0.826 2.783
H -2.387 -2.067 1.243
H -5.910 1.331 0.884
H -4.572 -2.475 2.377
C 4.270 1.998 -0.946
H -4.731 -2.243 0.636
O -0.915 -1.060 -0.027
H 2.676 0.947 1.647
C 4.841 0.960 -1.914

Structure: O=C(Oc1ccc2c(n1)NCCCC2)N1CCCC[C@@H]1F

39
C19H16N2O2
H -2.833 4.084 5.674
C 1.051 -0.905 -2.606
H 2.359 -4.535 -1.979
O -0.824 -0.430 0.099
O 1.409 -0.163 0.311
N 1.779 0.515 -4.825
C -1.969 3.613 3.785
C -0.709 1.902 0.724
H 3.001 -1.061 -5.330
H 0.872 -3.976 -2.727
H -2.912 -0.061 4.584
H -1.934 -0.790 2.409
C -1.998 1.257 3.141
N 0.520 0.306 -2.815
C 2.297 -0.689 -4.594
H 2.725 -3.331 -4.193
C -2.943 1.966 5.255
C -2.650 0.965 4.364
C 0.564 -1.646 -1.381
H -0.219 2.108 -0.217
C 1.476 -2.816 -1.018
H 0.991 -3.427 -0.257
H -0.442 -2.011 -1.599
H 0.489 1.932 -4.070
C -1.005 2.893 1.619
C 2.608 -2.809 -3.242
C 1.800 -3.642 -2.256
H 2.396 -2.420 -0.582
C -1.680 0.241 2.205
H -3.440 1.732 6.186
C 0.467 -0.661 -0.237
C -1.054 0.572 1.041
H 3.615 -2.658 -2.842
C 1.978 -1.464 -3.482
C -2.598 3.304 4.963
C 0.916 0.951 -3.907
H -0.748 3.920 1.396
H -1.702 4.636 3.557
C -1.653 2.601 2.846

Structure: O=C(Oc1ccc2ccccc2c1)[C@@H]1CCCc2cncnc21

36
C19H14O2S
C 1.045 1.567 1.593
H 1.654 -0.873 2.983
C -0.717 -1.969 -4.205
C 1.902 3.828 1.648
C -0.899 -0.031 -1.047
H 0.742 -0.005 4.201
O -0.103 0.863 -0.335
H 2.751 -0.509 5.433
C -1.513 -2.798 -4.953
H -4.322 -2.791 -3.040
C 2.432 2.302 3.416
H 0.615 -0.310 -2.506
C -2.517 -1.705 -2.575
C -2.999 -1.134 -1.369
H 0.681 3.035 0.073
H -4.007 -1.362 -1.049
H 3.122 4.337 3.348
C -3.316 -2.564 -3.368
H -1.135 -3.225 -5.872
C 1.168 2.836 1.014
H 0.290 -1.737 -4.525
C 2.541 3.569 2.857
C 1.686 1.290 2.803
S 3.163 1.805 4.935
C 0.218 0.520 0.942
C 1.659 0.016 3.607
C -2.826 -3.099 -4.531
C -2.211 -0.308 -0.614
H 1.987 4.805 1.195
C 2.886 0.056 4.515
C -1.198 -1.405 -2.998
C -0.394 -0.551 -2.202
H -2.572 0.125 0.307
H 3.768 -0.313 3.994
H -3.443 -3.755 -5.129
O -0.135 -0.509 1.455

Structure: O=C(Oc1ccc2ccccc2c1)c1cccc2c1CCS2

29
C13H6F3N5O2
N -4.675 3.998 -1.157
C -3.985 3.263 -1.991
N -4.381 3.946 0.181
C -2.940 2.411 -1.581
C -2.166 1.593 -2.431
C -0.942 0.840 -0.504
H 4.453 -3.351 1.956
C -1.679 1.615 0.348
H -1.498 1.619 1.412
C 1.747 -3.837 2.375
C -1.177 0.810 -1.897
C 1.267 0.068 -0.426
F 2.653 -4.665 2.903
N 1.588 -1.884 0.989
C 2.419 -2.742 1.574
H -4.260 3.344 -3.036
N 3.469 -0.727 0.095
C 2.164 -0.922 0.278
C -2.700 2.415 -0.203
O 0.008 0.004 0.064
H 5.338 -1.439 0.567
F 1.033 -3.324 3.373
O 1.635 0.805 -1.291
H -0.569 0.176 -2.524
N -3.445 3.197 0.642
F 0.932 -4.557 1.611
C 3.794 -2.649 1.470
H -2.360 1.587 -3.495
C 4.276 -1.594 0.701

Structure: O=C(Oc1ccc2cnnnc2c1)c1nccc(C(F)(F)F)n1

32
C16H11N3O2
N -4.149 1.658 -3.198
N 3.120 -0.454 3.966
C -1.991 0.232 -2.645
C -1.940 1.110 -3.713
H 3.064 -0.428 6.003
H -0.474 -1.301 -3.096
H 4.159 -0.387 1.613
C -3.075 1.841 -3.987
C 2.392 -0.553 2.818
C 2.408 -0.600 0.399
H -0.778 -0.923 1.552
C 3.086 -0.502 1.584
N -3.011 0.017 -1.841
O 0.986 1.087 -1.556
C 2.466 -0.507 5.103
H 0.220 1.559 -3.892
H -0.752 -0.878 4.095
C -0.556 -0.248 -2.838
C 0.984 -0.708 2.814
C 0.296 -0.803 1.580
C -0.499 0.758 -4.045
C 1.064 -0.659 5.208
C 0.349 0.079 -1.683
H 0.602 -0.694 6.184
H 2.927 -0.560 -0.547
H -0.342 0.282 -5.010
H -4.953 0.672 -1.590
C 1.007 -0.747 0.417
O 0.305 -0.925 -0.775
C -4.064 0.782 -2.195
C 0.323 -0.760 4.063
H -3.175 2.560 -4.789

Structure: O=C(Oc1ccc2ncccc2c1)[C@@H]1Cc2cncnc21

31
C15H9N5O2
O -1.979 1.356 0.792
C -1.083 0.259 -1.835
N 0.238 -3.328 3.355
C -1.406 0.364 1.131
C 3.198 1.897 -3.820
N -0.349 -3.466 4.555
N -1.637 -0.276 2.350
H 1.888 0.528 -0.187
H -2.097 -0.052 -1.632
C -0.091 -2.336 2.536
C 1.576 1.046 -2.277
C 2.173 1.928 -4.794
C 2.899 1.455 -2.561
C -0.120 0.214 -0.809
C -0.710 0.707 -3.073
N -2.610 -0.534 4.363
C -1.279 -2.608 4.954
H -1.708 -2.782 5.930
H -1.417 0.762 -3.888
C -1.675 -1.542 4.150
H -3.136 1.068 3.076
N 0.934 1.554 -4.575
O -0.467 -0.305 0.448
H 3.652 1.415 -1.784
C 0.624 1.114 -3.323
H 2.397 2.278 -5.794
C -1.059 -1.408 2.914
H 0.428 -2.303 1.591
C 1.177 0.586 -0.999
C -2.556 0.186 3.287
H 4.194 2.222 -4.081

Structure: O=C(Oc1ccc2ncccc2c1)n1cnc2cnncc21